## Conformers of COc1ccc(/C=C/[C@@H]2C[C@H]2c2ccco2)cc1, computed (isolated molecules, atoms numbered as in the SMILES, hydrogens last, ±0.4 kJ/mol)

conformer: shape | energy above the lowest (kJ/mol)
1: C1-O2-C3-C4 -179°; C5-C6-C7-C8 -7°; C7-C8-C9-C10 -15°; C10-C11-C12-C13 -13° | 0.00
2: C1-O2-C3-C4 -179°; C5-C6-C7-C8 -166°; C7-C8-C9-C10 96°; C10-C11-C12-C13 -146° | 0.43
3: C1-O2-C3-C4 180°; C5-C6-C7-C8 163°; C7-C8-C9-C10 -17°; C10-C11-C12-C13 -16° | 0.59
4: C1-O2-C3-C4 0°; C5-C6-C7-C8 -163°; C7-C8-C9-C10 99°; C10-C11-C12-C13 -13° | 1.63